## Isomers of C9H11N (computed, gas phase, 298.15 K, from a machine-learned potential, ±0.009 eV)

isomer: ΔH relative to the lowest isomer listed (eV)
- N#C[C@@H]1C[C@H]1/C=C/C1CC1: 0.000
- N#C[C@@H]1C[C@@H]1/C=C/C1CC1: 0.019
- N#C[C@@H]1C[C@H]1/C=C\C1CC1: 0.038
- N#C[C@@H]1C[C@@H]1/C=C\C1CC1: 0.061